**Computed isomers (gas phase, 298.15 K)**

**C13H15FO (±1 kJ/mol)**

isomer: ΔH relative to the lowest isomer listed (kJ/mol)
O[C@H](/C=C/C1CCC1)c1ccc(F)cc1: 0
O[C@H](/C=C\C1CCC1)c1ccc(F)cc1: 6

**C11H12O2 (±2 kJ/mol)**

CC(=O)CCC(=O)c1ccccc1: 0
O=C1[C@H](O)CC[C@H]1c1ccccc1: 21
COc1ccc(C(=O)C2CC2)cc1: 128

**C11H20N4O2S2 (±1.2 kJ/mol)**

CS[C@]1(CCc2nnno2)SC[C@H](NO)[C@@H]1C(C)C: 0
CS[C@]1(CCc2nnno2)SC[C@@H](NO)[C@@H]1C(C)C: 12
CS[C@]1(CCc2nnno2)SC[C@@H](NO)[C@H]1C(C)C: 14
CS[C@]1(CCc2nnno2)SC[C@H](NO)[C@H]1C(C)C: 17